**Heats of reaction (calculated, gas phase, 298.15 K, ±0.03 eV)**

reaction: heat of reaction (eV) | ΔG (eV)
N#Cc1nccc(Br)n1 + ClCl ⇌ N#Cc1ncc(Cl)c(Br)n1 + Cl: -1.104 | -1.081
N#Cc1nccc(Br)n1 + C ⇌ C#N + Cc1nccc(Br)n1: -0.045 | -0.092
N#Cc1nccc(Br)n1 + ClCl ⇌ N#Cc1nc(Cl)cc(Br)n1 + Cl: -1.251 | -1.230
N#Cc1nccc(Br)n1 + O[N+](=O)[O-] ⇌ N#Cc1ncc([N+](=O)[O-])c(Br)n1 + O: -0.780 | -0.726
N#Cc1nccc(Br)n1 + O[N+](=O)[O-] ⇌ N#Cc1nc(Br)cc([N+](=O)[O-])n1 + O: -0.984 | -0.928
N#Cc1nccc(Br)n1 + O ⇌ NC(=O)c1nccc(Br)n1: -0.992 | -0.503
N#Cc1nccc(Br)n1 + Cl ⇌ N#Cc1nccc(Cl)n1 + Br: 0.017 | 0.018
N#Cc1nccc(C2CC2)n1 + [H][H] ⇌ CCCc1ccnc(C#N)n1: -1.457 | -1.134
N#Cc1nccc(C2CC2)n1 + ClCl ⇌ N#Cc1nc(Cl)cc(C2CC2)n1 + Cl: -1.291 | -1.268
N#Cc1nccc(C2CC2)n1 + O ⇌ NC(=O)c1nccc(C2CC2)n1: -0.962 | -0.471
N#Cc1nccc(C2CC2)n1 + C ⇌ C#N + Cc1nccc(C2CC2)n1: 0.065 | 0.020
N#Cc1nccc(C2CC2)n1 + ClCl ⇌ N#Cc1nccc(C2CC2Cl)n1 + Cl: -1.179 | -1.156
N#Cc1nccc(C2CC2)n1 + ClCl ⇌ N#Cc1nccc(C2(Cl)CC2)n1 + Cl: -1.178 | -1.135
N#Cc1nccc(C2CC2)n1 + [H][H] ⇌ CC(C)c1ccnc(C#N)n1: -1.519 | -1.179
N#Cc1nccc(C2CC2)n1 + O[N+](=O)[O-] ⇌ N#Cc1ncc([N+](=O)[O-])c(C2CC2)n1 + O: -0.955 | -0.896
N#Cc1nccc(C=O)n1 + O ⇌ NC(=O)c1nccc(C=O)n1: -0.993 | -0.503
N#Cc1nccc(C=O)n1 + ClCl ⇌ N#Cc1nc(Cl)cc(C=O)n1 + Cl: -1.254 | -1.233
N#Cc1nccc(C=O)n1 + ClCl ⇌ N#Cc1ncc(Cl)c(C=O)n1 + Cl: -1.004 | -0.991
N#Cc1nccc(C=O)n1 + O ⇌ N#Cc1nccc(C(O)O)n1: -0.332 | 0.161
N#Cc1nccc(C=O)n1 + O[N+](=O)[O-] ⇌ N#Cc1nc(C=O)cc([N+](=O)[O-])n1 + O: -0.974 | -0.920
N#Cc1nccc(C=O)n1 + OO ⇌ N#Cc1nccc(C(=O)O)n1 + O: -3.769 | -3.696
N#Cc1nccc(C=O)n1 + C#N ⇌ N#Cc1nccc(C(O)C#N)n1: -0.514 | -0.028
N#Cc1nccc(C=O)n1 + O[N+](=O)[O-] ⇌ N#Cc1ncc([N+](=O)[O-])c(C=O)n1 + O: -0.713 | -0.662
N#Cc1nccc(Cl)n1 + O ⇌ NC(=O)c1nccc(Cl)n1: -0.990 | -0.501
N#Cc1nccc(Cl)n1 + C ⇌ C#N + Cc1nccc(Cl)n1: -0.044 | -0.090
N#Cc1nccc(Cl)n1 + ClCl ⇌ N#Cc1ncc(Cl)c(Cl)n1 + Cl: -1.100 | -1.077
N#Cc1nccc(Cl)n1 + O[N+](=O)[O-] ⇌ N#Cc1ncc([N+](=O)[O-])c(Cl)n1 + O: -0.775 | -0.723
N#Cc1nccc(Cl)n1 + ClCl ⇌ N#Cc1nc(Cl)cc(Cl)n1 + Cl: -1.249 | -1.210
N#Cc1nccc(Cl)n1 + O[N+](=O)[O-] ⇌ N#Cc1nc(Cl)cc([N+](=O)[O-])n1 + O: -0.982 | -0.926
N#Cc1nccc([SiH3])n1 + O[N+](=O)[O-] ⇌ N#Cc1nc([SiH3])cc([N+](=O)[O-])n1 + O: -1.044 | -0.989
N#Cc1nccc([SiH3])n1 + O ⇌ NC(=O)c1nccc([SiH3])n1: -0.954 | -0.464
N#Cc1nccc([SiH3])n1 + O[N+](=O)[O-] ⇌ N#Cc1ncc([N+](=O)[O-])c([SiH3])n1 + O: -1.090 | -0.998
N#Cc1nccc([SiH3])n1 + ClCl ⇌ N#Cc1nc([SiH3])cc(Cl)n1 + Cl: -1.289 | -1.267
N#Cc1nccc([SiH3])n1 + C ⇌ C#N + Cc1nccc([SiH3])n1: 0.023 | -0.021
N#Cc1nccc([SiH3])n1 + ClCl ⇌ N#Cc1ncc(Cl)c([SiH3])n1 + Cl: -1.193 | -1.162
N#Cc1ncccn1 + O ⇌ NC(=O)c1ncccn1: -0.952 | -0.485
N#Cc1ncccn1 + O[N+](=O)[O-] ⇌ N#Cc1ncc([N+](=O)[O-])cn1 + O: -1.020 | -0.970
N#Cc1ncccn1 + O[N+](=O)[O-] ⇌ N#Cc1nccc([N+](=O)[O-])n1 + O: -1.032 | -0.995
N#Cc1ncccn1 + ClCl ⇌ N#Cc1nccc(Cl)n1 + Cl: -1.275 | -1.272
N#Cc1ncccn1 + C ⇌ C#N + Cc1ncccn1: 0.026 | -0.039
N#Cc1ncccn1 + ClCl ⇌ N#Cc1ncc(Cl)cn1 + Cl: -1.159 | -1.141
NC(=O)c1ccnc(C(N)=O)n1 + ClCl ⇌ NC(=O)c1cc(Cl)nc(C(N)=O)n1 + Cl: -1.293 | -1.269
NC(=O)c1ccnc(C(N)=O)n1 + ClCl ⇌ NC(=O)c1ncc(Cl)c(C(N)=O)n1 + Cl: -0.962 | -0.939
NC(=O)c1ccnc(C(N)=O)n1 + O[N+](=O)[O-] ⇌ NC(=O)c1ncc([N+](=O)[O-])c(C(N)=O)n1 + O: -0.757 | -0.699
NC(=O)c1ccnc(C(N)=O)n1 + O[N+](=O)[O-] ⇌ NC(=O)c1cc([N+](=O)[O-])nc(C(N)=O)n1 + O: -1.081 | -1.021
NC(=O)c1ccnc(C(N)=O)n1 + C ⇌ Cc1nccc(C(N)=O)n1 + NC=O: 0.236 | 0.097
NC(=O)c1ccnc(C(N)=O)n1 + O ⇌ N + NC(=O)c1nccc(C(=O)O)n1: 0.219 | 0.234
NC(=O)c1ccnc(C(N)=O)n1 + O ⇌ N + NC(=O)c1ccnc(C(=O)O)n1: 0.189 | 0.206
NC(=O)c1ccnc(F)n1 + ClCl ⇌ NC(=O)c1cc(Cl)nc(F)n1 + Cl: -1.274 | -1.251
NC(=O)c1ccnc(F)n1 + O[N+](=O)[O-] ⇌ NC(=O)c1nc(F)ncc1[N+](=O)[O-] + O: -0.731 | -0.672
NC(=O)c1ccnc(F)n1 + ClCl ⇌ NC(=O)c1nc(F)ncc1Cl + Cl: -0.923 | -0.900
NC(=O)c1ccnc(F)n1 + O ⇌ N + O=C(O)c1ccnc(F)n1: 0.231 | 0.246
NC(=O)c1ccnc(F)n1 + O[N+](=O)[O-] ⇌ NC(=O)c1cc([N+](=O)[O-])nc(F)n1 + O: -1.018 | -0.960
NC(=O)c1ccnc(N)n1 + O[N+](=O)[O-] ⇌ NC(=O)c1cc([N+](=O)[O-])nc(N)n1 + O: -1.143 | -1.089
NC(=O)c1ccnc(N)n1 + O ⇌ N + Nc1nccc(C(=O)O)n1: 0.168 | 0.182
NC(=O)c1ccnc(N)n1 + ClCl ⇌ NC(=O)c1cc(Cl)nc(N)n1 + Cl: -1.333 | -1.311
NC(=O)c1ccnc(N)n1 + ClCl ⇌ NC(=O)c1nc(N)ncc1Cl + Cl: -0.946 | -0.921
NC(=O)c1ccnc(N)n1 + O[N+](=O)[O-] ⇌ NC(=O)c1nc(N)ncc1[N+](=O)[O-] + O: -0.848 | -0.788
NC(=O)c1ccnc(O)n1 + O ⇌ N + O=C(O)c1ccnc(O)n1: 0.199 | 0.214
NC(=O)c1ccnc(O)n1 + ClCl ⇌ NC(=O)c1cc(Cl)nc(O)n1 + Cl: -1.300 | -1.277
NC(=O)c1ccnc(O)n1 + ClCl ⇌ NC(=O)c1nc(O)ncc1Cl + Cl: -0.931 | -0.909
NC(=O)c1ccnc(O)n1 + O[N+](=O)[O-] ⇌ NC(=O)c1cc([N+](=O)[O-])nc(O)n1 + O: -1.080 | -1.023
NC(=O)c1ccnc(O)n1 + O[N+](=O)[O-] ⇌ NC(=O)c1nc(O)ncc1[N+](=O)[O-] + O: -0.779 | -0.719
NC(=O)c1ccnc(S)n1 + O ⇌ N + O=C(O)c1ccnc(S)n1: 0.206 | 0.223
NC(=O)c1ccnc(S)n1 + O[N+](=O)[O-] ⇌ NC(=O)c1cc([N+](=O)[O-])nc(S)n1 + O: -1.083 | -1.023
NC(=O)c1ccnc(S)n1 + ClCl ⇌ NC(=O)c1nc(S)ncc1Cl + Cl: -0.947 | -0.924
NC(=O)c1ccnc(S)n1 + O[N+](=O)[O-] ⇌ NC(=O)c1nc(S)ncc1[N+](=O)[O-] + O: -0.775 | -0.717
NC(=O)c1ccnc(S)n1 + ClCl ⇌ NC(=O)c1cc(Cl)nc(S)n1 + Cl: -1.304 | -1.280
NC(=O)c1nccc(Cl)n1 + C ⇌ Cc1nccc(Cl)n1 + NC=O: 0.157 | 0.025
NC(=O)c1nccc(Cl)n1 + O[N+](=O)[O-] ⇌ NC(=O)c1ncc([N+](=O)[O-])c(Cl)n1 + O: -0.825 | -0.769
NC(=O)c1nccc(Cl)n1 + O ⇌ N + O=C(O)c1nccc(Cl)n1: 0.186 | 0.203
NC(=O)c1nccc(Cl)n1 + O[N+](=O)[O-] ⇌ NC(=O)c1nc(Cl)cc([N+](=O)[O-])n1 + O: -1.076 | -1.015
NC(=O)c1nccc(Cl)n1 + ClCl ⇌ NC(=O)c1ncc(Cl)c(Cl)n1 + Cl: -1.112 | -1.089
NC(=O)c1nccc(Cl)n1 + ClCl ⇌ NC(=O)c1nc(Cl)cc(Cl)n1 + Cl: -1.283 | -1.259